# Conformers (calculated, gas phase, atoms numbered as in the SMILES, hydrogens last, from a machine-learned potential, ±0.1 kcal/mol)

## CO[C@@H]1CCN[C@@H]1C(C)(C)COC(=O)[C@@H]1O[C@@]2(/C=N/O)CCC[C@@H]12

{"conformer": "1", "shape": "C1-O2-C3-C4 -80°; N6-C7-C8-C9 -168°; C7-C8-C11-O12 -177°; C8-C11-O12-C13 -103°; C11-O12-C13-O14 -1°", "energy_above_the_lowest_kcal_per_mol": 0.00}
{"conformer": "2", "shape": "C1-O2-C3-C4 -75°; N6-C7-C8-C9 -174°; C7-C8-C11-O12 172°; C8-C11-O12-C13 109°; C11-O12-C13-O14 2°", "energy_above_the_lowest_kcal_per_mol": 0.33}
{"conformer": "3", "shape": "C1-O2-C3-C4 -81°; N6-C7-C8-C9 75°; C7-C8-C11-O12 -172°; C8-C11-O12-C13 -108°; C11-O12-C13-O14 1°", "energy_above_the_lowest_kcal_per_mol": 0.58}
{"conformer": "4", "shape": "C1-O2-C3-C4 -73°; N6-C7-C8-C9 67°; C7-C8-C11-O12 178°; C8-C11-O12-C13 -179°; C11-O12-C13-O14 2°", "energy_above_the_lowest_kcal_per_mol": 0.70}
{"conformer": "5", "shape": "C1-O2-C3-C4 -83°; N6-C7-C8-C9 -51°; C7-C8-C11-O12 180°; C8-C11-O12-C13 -103°; C11-O12-C13-O14 0°", "energy_above_the_lowest_kcal_per_mol": 1.32}

## CO[C@@H]1CCN[C@H]1C(C)(C)COC(=O)[C@@H]1O[C@@]2(/C=N/O)CCC[C@@H]12

{"conformer": "1", "shape": "C1-O2-C3-C4 -69°; N6-C7-C8-C9 -63°; C7-C8-C11-O12 60°; C8-C11-O12-C13 107°; C11-O12-C13-O14 4°", "energy_above_the_lowest_kcal_per_mol": 0.00}
{"conformer": "2", "shape": "C1-O2-C3-C4 -78°; N6-C7-C8-C9 -65°; C7-C8-C11-O12 51°; C8-C11-O12-C13 -134°; C11-O12-C13-O14 -13°", "energy_above_the_lowest_kcal_per_mol": 0.18}
{"conformer": "3", "shape": "C1-O2-C3-C4 -83°; N6-C7-C8-C9 50°; C7-C8-C11-O12 -60°; C8-C11-O12-C13 -179°; C11-O12-C13-O14 5°", "energy_above_the_lowest_kcal_per_mol": 1.57}
{"conformer": "4", "shape": "C1-O2-C3-C4 -69°; N6-C7-C8-C9 175°; C7-C8-C11-O12 -179°; C8-C11-O12-C13 172°; C11-O12-C13-O14 3°", "energy_above_the_lowest_kcal_per_mol": 3.33}
{"conformer": "5", "shape": "C1-O2-C3-C4 -80°; N6-C7-C8-C9 -61°; C7-C8-C11-O12 175°; C8-C11-O12-C13 -104°; C11-O12-C13-O14 2°", "energy_above_the_lowest_kcal_per_mol": 3.33}

## CO[C@@H]1CCN[C@H]1C(C)(C)COC(=O)[C@@H]1O[C@@]2(/C=N/O)CCC[C@H]12

{"conformer": "1", "shape": "C1-O2-C3-C4 -169°; N6-C7-C8-C9 -170°; C7-C8-C11-O12 -47°; C8-C11-O12-C13 -112°; C11-O12-C13-O14 7°", "energy_above_the_lowest_kcal_per_mol": 0.00}
{"conformer": "2", "shape": "C1-O2-C3-C4 -70°; N6-C7-C8-C9 64°; C7-C8-C11-O12 55°; C8-C11-O12-C13 160°; C11-O12-C13-O14 -8°", "energy_above_the_lowest_kcal_per_mol": 0.07}
{"conformer": "3", "shape": "C1-O2-C3-C4 -80°; N6-C7-C8-C9 -172°; C7-C8-C11-O12 -55°; C8-C11-O12-C13 -170°; C11-O12-C13-O14 -2°", "energy_above_the_lowest_kcal_per_mol": 0.32}
{"conformer": "4", "shape": "C1-O2-C3-C4 -81°; N6-C7-C8-C9 62°; C7-C8-C11-O12 -177°; C8-C11-O12-C13 104°; C11-O12-C13-O14 0°", "energy_above_the_lowest_kcal_per_mol": 1.45}
{"conformer": "5", "shape": "C1-O2-C3-C4 -72°; N6-C7-C8-C9 55°; C7-C8-C11-O12 175°; C8-C11-O12-C13 -172°; C11-O12-C13-O14 -3°", "energy_above_the_lowest_kcal_per_mol": 1.78}